# Calculated bond dissociation enthalpy by substituent (gas phase, 298.15 K, machine-learned potential, ±0.5 kcal/mol)

substituent,molecule,product,bond dissociation enthalpy (kcal/mol)
isopropyl,CC(C)c1ccc(C=O)[nH]1,CC(C)C1=CC=C(C=O)[N]1 + [H],95.9
acetyl,CC(=O)c1ccc(C=O)[nH]1,CC(=O)C1=CC=C(C=O)[N]1 + [H],100.5
cyclopropyl,O=Cc1ccc(C2CC2)[nH]1,O=CC1=CC=C(C2CC2)[N]1 + [H],92.0
bromo,O=Cc1ccc(Br)[nH]1,O=CC1=CC=C(Br)[N]1 + [H],94.2
acetoxy,CC(=O)Oc1ccc(C=O)[nH]1,CC(=O)OC1=CC=C(C=O)[N]1 + [H],92.3
tert-butyl,CC(C)(C)c1ccc(C=O)[nH]1,CC(C)(C)C1=CC=C(C=O)[N]1 + [H],95.9
cyano,N#Cc1ccc(C=O)[nH]1,N#CC1=CC=C(C=O)[N]1 + [H],99.3
benzyl,O=Cc1ccc(Cc2ccccc2)[nH]1,O=CC1=CC=C(Cc2ccccc2)[N]1 + [H],96.1
ethyl,CCc1ccc(C=O)[nH]1,CCC1=CC=C(C=O)[N]1 + [H],96.1
hydroxy,O=Cc1ccc(O)[nH]1,O=CC1=CC=C(O)[N]1 + [H],85.1
trifluoromethyl,O=Cc1ccc(C(F)(F)F)[nH]1,O=CC1=CC=C(C(F)(F)F)[N]1 + [H],100.1
fluoro,O=Cc1ccc(F)[nH]1,O=CC1=CC=C(F)[N]1 + [H],90.4
amino,Nc1ccc(C=O)[nH]1,NC1=CC=C(C=O)[N]1 + [H],82.5
methoxy,COc1ccc(C=O)[nH]1,COC1=CC=C(C=O)[N]1 + [H],85.4
vinyl,C=Cc1ccc(C=O)[nH]1,C=CC1=CC=C(C=O)[N]1 + [H],92.9
H,O=Cc1ccc[nH]1,O=CC1=CC=C[N]1 + [H],99.1
chloro,O=Cc1ccc(Cl)[nH]1,O=CC1=CC=C(Cl)[N]1 + [H],93.5
phenyl,O=Cc1ccc(-c2ccccc2)[nH]1,O=CC1=CC=C(c2ccccc2)[N]1 + [H],92.1
hydroxymethyl,O=Cc1ccc(CO)[nH]1,O=CC1=CC=C(CO)[N]1 + [H],95.2
aminomethyl,NCc1ccc(C=O)[nH]1,NCC1=CC=C(C=O)[N]1 + [H],97.3

substituent,molecule,product,bond dissociation enthalpy (kcal/mol)
methyl,CC1CCN(C#N)CC1,C[C]1CCN(C#N)CC1 + [H],97.5
aminomethyl,N#CN1CCC(CN)CC1,N#CN1CC[C](CN)CC1 + [H],97.9
fluoro,N#CN1CCC(F)CC1,N#CN1CC[C](F)CC1 + [H],99.5
cyano,N#CC1CCN(C#N)CC1,N#C[C]1CCN(C#N)CC1 + [H],91.1
acetoxy,CC(=O)OC1CCN(C#N)CC1,CC(=O)O[C]1CCN(C#N)CC1 + [H],99.8
nitro,N#CN1CCC([N+](=O)[O-])CC1,N#CN1CC[C]([N+](=O)[O-])CC1 + [H],94.6
phenyl,N#CN1CCC(c2ccccc2)CC1,N#CN1CC[C](c2ccccc2)CC1 + [H],88.8
benzyl,N#CN1CCC(Cc2ccccc2)CC1,N#CN1CC[C](Cc2ccccc2)CC1 + [H],98.1
carbamoyl,N#CN1CCC(C(N)=O)CC1,N#CN1CC[C](C(N)=O)CC1 + [H],93.0
acetamido,CC(=O)NC1CCN(C#N)CC1,CC(=O)N[C]1CCN(C#N)CC1 + [H],95.2
hydroxymethyl,N#CN1CCC(CO)CC1,N#CN1CC[C](CO)CC1 + [H],98.5
hydroxy,N#CN1CCC(O)CC1,N#CN1CC[C](O)CC1 + [H],94.6
tert-butyl,CC(C)(C)C1CCN(C#N)CC1,CC(C)(C)[C]1CCN(C#N)CC1 + [H],97.6
H,N#CN1CCCCC1,N#CN1CC[CH]CC1 + [H],99.4
dimethylamino,CN(C)C1CCN(C#N)CC1,CN(C)[C]1CCN(C#N)CC1 + [H],91.7
acetyl,CC(=O)C1CCN(C#N)CC1,CC(=O)[C]1CCN(C#N)CC1 + [H],89.1
bromo,N#CN1CCC(Br)CC1,N#CN1CC[C](Br)CC1 + [H],97.7
isopropyl,CC(C)C1CCN(C#N)CC1,CC(C)[C]1CCN(C#N)CC1 + [H],97.3
cyclopropyl,N#CN1CCC(C2CC2)CC1,N#CN1CC[C](C2CC2)CC1 + [H],96.6
ethynyl,C#CC1CCN(C#N)CC1,C#C[C]1CCN(C#N)CC1 + [H],87.4